## Acidities (calculated, isolated molecules, 298.15 K, ±0.02 eV)

### NCC1CCC(F)CC1

ion formed	atom	deprotonation enthalpy (eV)
[NH-]CC1CCC(F)CC1	N	16.951

### C=CNC(C=C)N(C)C

ion formed	atom	deprotonation enthalpy (eV)
C=C[N-]C(C=C)N(C)C	N	15.803

### O=C(O)C(Cl)Cl

ion formed	atom	deprotonation enthalpy (eV)
O=C([O-])C(Cl)Cl	O	14.227
O=C(O)[C-](Cl)Cl	C	15.238